## Electron affinities of radicals, computed (isolated molecules, 298.15 K, ±2 kJ/mol)

radical	anion	electron affinity (kJ/mol)
C=C[C](C#N)OC=COc1ccccc1	C=C[C-](C#N)OC=COc1ccccc1	186
C=CC(C#CC)OC=CCC[O]	C=CC(C#CC)OC=CCC[O-]	212
C#CCC(C=C)OC=COC([CH2])=O	C#CCC(C=C)OC=COC([CH2-])=O	218
C=CC(C#CC)OC=CC([NH])=O	C=CC(C#CC)OC=CC([NH-])=O	272
[C]#CC=COC(C=C)SC	[C-]#CC=COC(C=C)SC	286
[C]#CCC(C=C)OC=COC(C)=O	[C-]#CCC(C=C)OC=COC(C)=O	315
[C]#CC=COC(C=C)[N+](=O)[O-]	[C-]#CC=COC(C=C)[N+](=O)[O-]	336